Relaxed molecules: calculated positions (Å); atoms in the order of the SMILES, hydrogens last

15
C3H7ClN2O2
N 0.655 -1.360 -0.463
C -0.380 -0.420 -0.090
C -1.273 -0.136 -1.282
Cl -0.376 0.670 -2.604
C 0.127 0.892 0.512
N 0.943 0.583 1.719
O 2.131 0.863 1.693
O 0.367 0.033 2.648
H 1.177 -1.677 0.344
H 1.309 -0.942 -1.113
H -1.011 -0.902 0.659
H -1.647 -1.070 -1.687
H -2.098 0.520 -1.018
H -0.696 1.517 0.854
H 0.774 1.432 -0.171

Bonds of each atom but hydrogen, with their lengths:
N1: C2 1.447, H9 1.012, H10 1.012
C2: N1 1.447, C3 1.516, C5 1.530, H11 1.092
C3: C2 1.516, Cl4 1.789, H12 1.085, H13 1.087
Cl4: C3 1.789
C5: C2 1.530, N6 1.489, H14 1.089, H15 1.085
N6: C5 1.489, O7 1.221, O8 1.224
O7: N6 1.221
O8: N6 1.224

Double bond: N6=O7

SMILES: N[C@H](CCl)C[N+](=O)[O-]


26
C10H11NO4
C -2.421 -2.522 2.552
C -2.434 -1.683 1.305
O -3.448 -1.515 0.658
C -1.118 -1.061 0.891
C -1.267 -0.101 -0.288
O -1.744 -0.782 -1.428
C 0.056 0.537 -0.618
C 0.555 1.548 0.204
C 1.784 2.135 -0.055
C 2.504 1.692 -1.154
N 3.803 2.311 -1.442
O 4.417 1.913 -2.421
O 4.194 3.187 -0.684
C 2.037 0.692 -1.990
C 0.803 0.115 -1.715
H -3.406 -2.942 2.729
H -2.119 -1.914 3.404
H -1.686 -3.321 2.451
H -0.679 -0.556 1.754
H -0.429 -1.865 0.617
H -1.971 0.689 -0.003
H -2.619 -1.104 -1.186
H -0.028 1.893 1.048
H 2.181 2.924 0.564
H 2.629 0.383 -2.836
H 0.405 -0.656 -2.357

Bonds of each atom but hydrogen, with their lengths:
C1: C2 1.503, H16 1.085, H17 1.089, H18 1.090
C2: C1 1.503, O3 1.215, C4 1.513
O3: C2 1.215
C4: C2 1.513, C5 1.528, H19 1.092, H20 1.094
C5: C4 1.528, O6 1.411, C7 1.505, H21 1.096
O6: C5 1.411, H22 0.963
C7: C5 1.505, C8 1.395, C15 1.393
C8: C7 1.395, C9 1.386, H23 1.082
C9: C8 1.386, C10 1.387, H24 1.079
C10: C9 1.387, N11 1.467, C14 1.385
N11: C10 1.467, O12 1.222, O13 1.223
O12: N11 1.222
O13: N11 1.223
C14: C10 1.385, C15 1.390, H25 1.078
C15: C7 1.393, C14 1.390, H26 1.079

Double bonds: C2=O3, N11=O12
Aromatic bonds: C7:C8, C7:C15, C8:C9, C9:C10, C10:C14, C14:C15

SMILES: CC(=O)C[C@H](O)c1ccc([N+](=O)[O-])cc1